**Calculated proton affinities (isolated molecules, 298.15 K, ±0.4 kcal/mol)**

NC=[O+][O-]

ion formed: atom; proton affinity (kcal/mol)
NC=[OH+2][O-]: O; 158.8

COCC1COO1

C[OH+]CC1COO1: O; 196.8
COCC1CO[OH+]1: O; 191.2